**Vibrations (computed, gas phase, harmonic)**

**C(=N/[C@H]1CC[C@@H]2CCCN[C@H]2SC1)/N1CO[C@]23CCC[C@H]2OC[C@@H]13, C18H29N3O2S**

Harmonic vibrations (cm^-1): 19, 27, 32, 58, 100, 105, 124, 126, 148, 188, 205, 230, 241, 242, 255, 268, 287, 296, 319, 339, 353, 356, 381, 404, 436, 457, 458, 484, 500, 525, 556, 569, 588, 601, 620, 643, 713, 726, 766, 773, 787, 808, 811, 842, 848, 862, 868, 885, 896, 910, 915, 930, 934, 950, 971, 987, 991, 1000, 1006, 1008, 1019, 1032, 1046, 1061, 1071, 1082, 1090, 1106, 1115, 1118, 1126, 1131, 1138, 1154, 1168, 1170, 1189, 1205, 1210, 1217, 1223, 1234, 1240, 1246, 1256, 1258, 1271, 1272, 1278, 1295, 1304, 1315, 1319, 1322, 1327, 1339, 1342, 1346, 1358, 1369, 1374, 1378, 1382, 1384, 1387, 1393, 1397, 1405, 1412, 1436, 1444, 1453, 1481, 1483, 1485, 1489, 1490, 1492, 1498, 1510, 1511, 1537, 1539, 1712, 2897, 2934, 2982, 2994, 3004, 3006, 3031, 3032, 3036, 3039, 3041, 3044, 3048, 3055, 3061, 3069, 3070, 3087, 3092, 3092, 3095, 3099, 3106, 3110, 3116, 3119, 3124, 3126, 3520
Zero-point energy: 1227 kJ/mol
Entropy at 298.15 K (vibrations below 60 cm^-1 counted as 60): 620.4 J/(mol K)
Rotational constants (GHz): 0.724, 0.079, 0.075

**C[C@H](S)Cl, C2H5ClS**

Harmonic vibrations (cm^-1): 224, 254, 276, 315, 384, 642, 729, 883, 994, 1098, 1135, 1245, 1310, 1417, 1494, 1500, 2710, 3050, 3125, 3137, 3148
Zero-point energy: 174 kJ/mol
Entropy at 298.15 K (vibrations below 60 cm^-1 counted as 60): 312.3 J/(mol K)
Rotational constants (GHz): 6.400, 3.174, 2.260

**OCC[C@@H]1C=C[C@H](Cl)C=C1, C8H11ClO**

Harmonic vibrations (cm^-1): 44, 52, 141, 162, 218, 262, 294, 303, 355, 452, 475, 540, 564, 578, 692, 757, 797, 830, 884, 910, 929, 969, 990, 1000, 1005, 1054, 1076, 1114, 1131, 1187, 1195, 1216, 1229, 1245, 1300, 1368, 1383, 1398, 1415, 1420, 1429, 1444, 1476, 1509, 1682, 1725, 2999, 3028, 3031, 3081, 3093, 3105, 3158, 3167, 3188, 3192, 3822
Zero-point energy: 461 kJ/mol
Entropy at 298.15 K (vibrations below 60 cm^-1 counted as 60): 411.7 J/(mol K)
Rotational constants (GHz): 1.575, 0.972, 0.802

**OCC[C@@H]1C=C[C@@H](Cl)C=C1, C8H11ClO**

Harmonic vibrations (cm^-1): 40, 60, 125, 146, 206, 279, 328, 383, 398, 435, 456, 508, 580, 613, 697, 761, 806, 837, 882, 920, 922, 966, 987, 1002, 1012, 1058, 1076, 1119, 1136, 1187, 1191, 1218, 1235, 1239, 1296, 1362, 1381, 1392, 1403, 1423, 1434, 1446, 1478, 1514, 1679, 1724, 2994, 3017, 3033, 3083, 3084, 3103, 3156, 3160, 3187, 3190, 3821
Zero-point energy: 462 kJ/mol
Entropy at 298.15 K (vibrations below 60 cm^-1 counted as 60): 411.8 J/(mol K)
Rotational constants (GHz): 2.486, 0.630, 0.589

**COC(C)(CC(C)=O)OC, C7H14O3**

Harmonic vibrations (cm^-1): 30, 96, 102, 122, 148, 155, 178, 201, 229, 275, 290, 338, 361, 409, 429, 489, 561, 565, 645, 750, 833, 884, 922, 944, 992, 1041, 1101, 1108, 1136, 1157, 1184, 1186, 1208, 1226, 1243, 1256, 1315, 1345, 1392, 1425, 1467, 1471, 1474, 1480, 1486, 1488, 1500, 1510, 1512, 1522, 1527, 1770, 3026, 3033, 3043, 3067, 3072, 3096, 3104, 3119, 3136, 3142, 3144, 3151, 3161, 3166
Zero-point energy: 544 kJ/mol
Entropy at 298.15 K (vibrations below 60 cm^-1 counted as 60): 450.6 J/(mol K)
Rotational constants (GHz): 1.872, 0.921, 0.894

**COC(=O)[C@H]1C[C@H](C)CO1, C7H12O3**

Harmonic vibrations (cm^-1): 38, 52, 91, 141, 159, 218, 236, 261, 314, 340, 404, 426, 569, 664, 725, 809, 853, 886, 934, 949, 958, 965, 1011, 1040, 1090, 1143, 1159, 1182, 1186, 1202, 1218, 1239, 1265, 1276, 1315, 1352, 1369, 1402, 1415, 1419, 1479, 1495, 1497, 1504, 1509, 1509, 1529, 1807, 3029, 3033, 3052, 3062, 3065, 3098, 3101, 3109, 3114, 3122, 3147, 3180
Zero-point energy: 495 kJ/mol
Entropy at 298.15 K (vibrations below 60 cm^-1 counted as 60): 423.1 J/(mol K)
Rotational constants (GHz): 2.738, 0.812, 0.759